Vibrations (computed, isolated molecules, harmonic):

COc1ccc(/C=C\C=N/C(F)(F)F)cc1, C11H10F3NO

Vibrational wavenumbers, cm⁻¹: 26, 39, 46, 79, 113, 120, 157, 191, 251, 271, 305, 315, 332, 400, 422, 436, 497, 517, 532, 542, 582, 636, 643, 664, 726, 752, 783, 803, 831, 837, 849, 866, 964, 981, 994, 1014, 1029, 1078, 1101, 1134, 1182, 1189, 1197, 1200, 1214, 1227, 1262, 1275, 1298, 1339, 1353, 1401, 1442, 1465, 1481, 1508, 1517, 1553, 1616, 1646, 1658, 1685, 3026, 3096, 3147, 3152, 3164, 3181, 3190, 3210, 3215, 3224
Zero-point energy: 121.8 kcal/mol
Entropy at 298.15 K (vibrations below 60 cm^-1 counted as 60): 504.7 J/(mol K)
Rotational constants (GHz): 1.482, 0.183, 0.170

COc1ccc(/C=C\C=N\C(F)(F)F)cc1, C11H10F3NO

Vibrational wavenumbers, cm⁻¹: 19, 30, 45, 78, 97, 130, 181, 181, 239, 260, 284, 316, 359, 408, 422, 445, 449, 489, 521, 540, 588, 630, 643, 668, 705, 728, 778, 802, 830, 840, 866, 896, 964, 981, 1002, 1029, 1036, 1078, 1114, 1134, 1182, 1193, 1199, 1214, 1222, 1233, 1254, 1266, 1297, 1338, 1350, 1374, 1439, 1462, 1480, 1507, 1517, 1554, 1617, 1657, 1660, 1696, 3026, 3096, 3126, 3153, 3164, 3181, 3190, 3195, 3210, 3224
Zero-point energy: 121.6 kcal/mol
Entropy at 298.15 K (vibrations below 60 cm^-1 counted as 60): 506.9 J/(mol K)
Rotational constants (GHz): 0.962, 0.215, 0.186

O=C[C@@H]1CCOC1, C5H8O2

Vibrational wavenumbers, cm⁻¹: 44, 81, 266, 320, 346, 431, 622, 730, 873, 886, 934, 958, 983, 1000, 1024, 1122, 1130, 1170, 1221, 1236, 1288, 1298, 1304, 1345, 1367, 1398, 1419, 1495, 1516, 1529, 1783, 2900, 3001, 3023, 3056, 3098, 3109, 3128, 3134
Zero-point energy: 79.4 kcal/mol
Entropy at 298.15 K (vibrations below 60 cm^-1 counted as 60): 344.2 J/(mol K)
Rotational constants (GHz): 6.314, 1.801, 1.554

CC(=O)/C=C\C=C\c1ccc(C)cc1, C13H14O

Vibrational wavenumbers, cm⁻¹: 24, 29, 38, 56, 75, 126, 140, 169, 186, 255, 292, 311, 352, 395, 415, 422, 503, 513, 558, 607, 650, 699, 718, 769, 784, 828, 848, 858, 867, 899, 964, 983, 985, 990, 1008, 1028, 1038, 1046, 1064, 1127, 1136, 1202, 1210, 1229, 1243, 1260, 1291, 1323, 1337, 1351, 1390, 1417, 1438, 1462, 1476, 1484, 1495, 1501, 1552, 1610, 1629, 1657, 1666, 1738, 3039, 3042, 3105, 3111, 3128, 3131, 3137, 3166, 3167, 3172, 3174, 3184, 3197, 3226
Zero-point energy: 145.4 kcal/mol
Entropy at 298.15 K (vibrations below 60 cm^-1 counted as 60): 504.7 J/(mol K)
Rotational constants (GHz): 2.205, 0.235, 0.213

O=CN[C@@H]1C[C@@H](C=O)CCN1, C7H12N2O2

Vibrational wavenumbers, cm⁻¹: 56, 64, 121, 149, 186, 204, 232, 304, 328, 379, 404, 464, 498, 531, 650, 726, 778, 806, 832, 855, 916, 938, 943, 995, 1002, 1035, 1079, 1092, 1135, 1157, 1177, 1189, 1212, 1250, 1296, 1303, 1322, 1348, 1373, 1386, 1406, 1419, 1425, 1426, 1476, 1493, 1501, 1511, 1537, 1752, 1778, 2912, 2958, 2984, 2990, 3038, 3064, 3083, 3090, 3097, 3117, 3544, 3638
Zero-point energy: 122.9 kcal/mol
Entropy at 298.15 K (vibrations below 60 cm^-1 counted as 60): 424.8 J/(mol K)
Rotational constants (GHz): 2.371, 0.655, 0.576